Computed conformers (isolated molecules, atoms numbered as in the SMILES, hydrogens last, from a machine-learned potential, ±0.4 kJ/mol):

**CC#CC[C@@](N)(Br)C#N**

conformer: shape | energy above the lowest (kJ/mol)
- 1: C3-C4-C5-N6 -55°; C4-C5-N6-H15 179° | 0.00
- 2: C3-C4-C5-N6 177°; C4-C5-N6-H15 60° | 7.39
- 3: C3-C4-C5-N6 62°; C4-C5-N6-H15 -180° | 7.92
- 4: C3-C4-C5-N6 61°; C4-C5-N6-H15 -52° | 11.51
- 5: C3-C4-C5-N6 179°; C4-C5-N6-H15 178° | 18.85

16
CC#CC[C@@](N)(Br)C#N conformer 1, 0.00 kJ/mol
C 0.496 -1.554 -2.802
C 0.232 -1.197 -1.413
C -0.011 -0.916 -0.265
C -0.290 -0.542 1.116
C -0.390 0.979 1.281
N 0.766 1.619 0.794
Br -2.089 1.571 0.356
C -0.612 1.324 2.687
N -0.765 1.568 3.807
H 0.065 -0.815 -3.474
H 0.056 -2.522 -3.035
H 1.566 -1.610 -2.992
H -1.217 -0.996 1.461
H 0.520 -0.877 1.767
H 0.722 2.624 0.874
H 0.950 1.344 -0.162

16
CC#CC[C@@](N)(Br)C#N conformer 2, 7.39 kJ/mol
C 1.933 -2.527 1.048
C 1.040 -1.638 0.315
C 0.297 -0.899 -0.280
C -0.580 0.022 -0.989
C -0.928 1.287 -0.198
N -1.731 2.145 -0.989
Br -1.839 0.715 1.503
C 0.273 2.003 0.242
N 1.215 2.592 0.560
H 1.663 -2.551 2.102
H 2.964 -2.190 0.965
H 1.870 -3.541 0.656
H -1.522 -0.466 -1.247
H -0.112 0.359 -1.915
H -2.588 1.685 -1.264
H -1.956 3.004 -0.508

16
CC#CC[C@@](N)(Br)C#N conformer 3, 7.92 kJ/mol
C -1.191 2.148 2.034
C -0.846 1.391 0.835
C -0.560 0.761 -0.151
C -0.179 -0.009 -1.330
C 0.767 -1.163 -0.978
N 0.166 -2.094 -0.113
Br 1.307 -1.968 -2.761
C 2.027 -0.682 -0.406
N 3.015 -0.295 0.054
H -2.268 2.159 2.186
H -0.726 1.700 2.910
H -0.845 3.177 1.953
H -1.054 -0.445 -1.814
H 0.313 0.628 -2.064
H 0.778 -2.859 0.131
H -0.704 -2.448 -0.485

16
CC#CC[C@@](N)(Br)C#N conformer 4, 11.51 kJ/mol
C 0.087 -2.899 1.068
C -0.210 -1.482 0.888
C -0.457 -0.308 0.765
C -0.723 1.116 0.570
C 0.015 1.643 -0.665
N -0.435 0.954 -1.838
Br -0.427 3.546 -0.860
C 1.475 1.595 -0.462
N 2.621 1.508 -0.329
H 0.264 -3.380 0.109
H -0.746 -3.403 1.554
H 0.974 -3.028 1.684
H -1.785 1.292 0.404
H -0.411 1.689 1.441
H -0.365 -0.046 -1.682
H 0.120 1.202 -2.646

**CC#CC[C@@](N)(C#N)CCO**

- 1: C3-C4-C5-N6 58°; C4-C5-N6-H17 63°; C4-C5-C9-C10 -177°; C5-C9-C10-O11 -71°; C9-C10-O11-H23 54°; hydrogen bond O11-H···N6 2.06 Å | 0.00
- 2: C3-C4-C5-N6 66°; C4-C5-N6-H17 -174°; C4-C5-C9-C10 -164°; C5-C9-C10-O11 -62°; C9-C10-O11-H23 174°; hydrogen bond N6-H···O11 2.12 Å | 7.69
- 3: C3-C4-C5-N6 47°; C4-C5-N6-H17 172°; C4-C5-C9-C10 59°; C5-C9-C10-O11 63°; C9-C10-O11-H23 -49°; hydrogen bond O11-H···N6 2.09 Å | 8.95
- 4: C3-C4-C5-N6 -58°; C4-C5-N6-H17 173°; C4-C5-C9-C10 -63°; C5-C9-C10-O11 73°; C9-C10-O11-H23 71° | 8.95
- 5: C3-C4-C5-N6 -180°; C4-C5-N6-H17 177°; C4-C5-C9-C10 179°; C5-C9-C10-O11 177°; C9-C10-O11-H23 -67° | 13.23

**CC#CC[C@@](N)(C#N)SC**

- 1: C3-C4-C5-N6 -55°; C4-C5-N6-H16 -60°; C4-C5-S9-C10 -173° | 0.00
- 2: C3-C4-C5-N6 60°; C4-C5-N6-H16 -61°; C4-C5-S9-C10 -171° | 0.16
- 3: C3-C4-C5-N6 59°; C4-C5-N6-H16 -57°; C4-C5-S9-C10 -63° | 0.47
- 4: C3-C4-C5-N6 -59°; C4-C5-N6-H16 54°; C4-C5-S9-C10 63° | 2.00
- 5: C3-C4-C5-N6 -59°; C4-C5-N6-H16 57°; C4-C5-S9-C10 -177° | 2.87

**CC(=O)[C@@](C)(N)C#N**

- 1: C1-C2-C4-C5 84°; C2-C4-N6-H15 -43° | 0.00
- 2: C1-C2-C4-C5 48°; C2-C4-N6-H15 36° | 0.02
- 3: C1-C2-C4-C5 -168°; C2-C4-N6-H15 -171° | 4.20
- 4: C1-C2-C4-C5 -90°; C2-C4-N6-H15 -170° | 5.46
- 5: C1-C2-C4-C5 177°; C2-C4-N6-H15 169° | 7.22

16
CC(=O)[C@@](C)(N)C#N conformer 1, 0.00 kJ/mol
C -0.163 -0.311 1.984
C -0.776 -0.363 0.615
O -1.821 -0.921 0.380
C -0.009 0.287 -0.570
C 0.993 -0.759 -1.075
N -0.881 0.670 -1.668
C 0.715 1.478 -0.100
N 1.274 2.405 0.305
H 0.900 -0.548 1.946
H -0.684 -0.999 2.641
H -0.245 0.705 2.371
H 1.570 -0.333 -1.890
H 0.435 -1.619 -1.444
H 1.667 -1.085 -0.285
H -1.543 -0.087 -1.804
H -1.432 1.479 -1.407

16
CC(=O)[C@@](C)(N)C#N conformer 2, 0.02 kJ/mol
C 1.095 1.669 -0.030
C 0.454 0.624 0.839
O 0.584 0.597 2.037
C -0.413 -0.451 0.138
C 0.315 -1.040 -1.072
N -0.703 -1.496 1.094
C -1.629 0.256 -0.334
N -2.586 0.793 -0.703
H 1.943 1.230 -0.554
H 1.444 2.485 0.594
H 0.395 2.037 -0.779
H -0.291 -1.836 -1.499
H 1.258 -1.466 -0.736
H 0.495 -0.293 -1.841
H -0.832 -1.096 2.014
H -1.530 -2.012 0.832

16
CC(=O)[C@@](C)(N)C#N conformer 3, 4.20 kJ/mol
C 0.302 0.099 -2.071
C 0.551 -0.608 -0.767
O 1.253 -1.582 -0.671
C -0.141 -0.014 0.487
C 0.425 -0.634 1.753
N 0.102 1.427 0.495
C -1.584 -0.337 0.373
N -2.714 -0.556 0.253
H 0.687 -0.506 -2.885
H -0.763 0.285 -2.213
H 0.817 1.060 -2.060
H 1.487 -0.410 1.807
H 0.293 -1.711 1.744
H -0.081 -0.219 2.623
H -0.217 1.817 1.372
H -0.418 1.890 -0.240

16
CC(=O)[C@@](C)(N)C#N conformer 4, 5.46 kJ/mol
C -2.015 -0.332 0.094
C -0.917 0.692 0.144
O -1.097 1.839 0.471
C 0.513 0.207 -0.183
C 1.144 -0.232 1.141
N 0.480 -0.930 -1.091
C 1.285 1.342 -0.733
N 1.931 2.168 -1.221
H -2.901 0.086 0.560
H -2.228 -0.588 -0.943
H -1.710 -1.254 0.583
H 1.159 0.597 1.844
H 2.166 -0.565 0.968
H 0.571 -1.059 1.557
H 1.405 -1.334 -1.166
H 0.213 -0.637 -2.023